Enthalpies of isomers (calculated, gas phase, 298.15 K)

C4H7BClNO2 (±0.4 kcal/mol):

isomer	ΔH relative to the lowest isomer listed (kcal/mol)
OB(O)/N=C/C=C/CCl	7.2
N#CC[C@H](Cl)CB(O)O	0.0

C6H8N2O2 (±0.2 kcal/mol):

isomer	ΔH relative to the lowest isomer listed (kcal/mol)
COC/C=N/C(=O)CC#N	2.0
COC/C=N\C(=O)CC#N	0.0

C7H10O2S (±0.2 kcal/mol):

isomer	ΔH relative to the lowest isomer listed (kcal/mol)
C[S@](=O)/C=C\C=C/[C@@H]1CO1	3.2
C[S@](=O)/C=C\C=C/[C@H]1CO1	3.1
C[S@](=O)/C=C\C=C\[C@H]1CO1	1.0
C[S@](=O)/C=C/C=C\[C@H]1CO1	0.0

C14H13NO2S (±0.8 kcal/mol):

isomer	ΔH relative to the lowest isomer listed (kcal/mol)
CSc1ccc([N+](=O)[O-])cc1Cc1ccccc1	60.5
Cc1ccc(CC(=O)O/N=C/c2cccs2)cc1	34.3
C=C[C@H](OC(C)=O)S/C=C/c1ccc(C#N)cc1	25.5
CS(=O)(=O)/C(=N/c1ccccc1)c1ccccc1	21.8
C=C[C@H](OC(=O)Cc1ccncc1)c1cccs1	18.3
Nc1ccc(/C(O)=C/C(=O)Cc2cccs2)cc1	0.0

C9H13N (±0.2 kcal/mol):

isomer	ΔH relative to the lowest isomer listed (kcal/mol)
C=CC/C(CC#CC)=N/C	0.4
C=CC/C(CC#CC)=N\C	0.0

C6H10S (±0.17 kcal/mol):

isomer	ΔH relative to the lowest isomer listed (kcal/mol)
S[C@@H]1[C@@H]2CCC[C@H]12	2.3
S[C@H]1[C@@H]2CCC[C@H]12	0.0

C15H14O (±0.7 kcal/mol):

isomer	ΔH relative to the lowest isomer listed (kcal/mol)
C#CCC(=O)/C(=C/C=C)c1ccc(C)cc1	68.2
C=C/C=C(\C#CC)C(=O)Cc1ccccc1	61.9
C=C/C=C(\C#CC)C(=O)c1ccc(C)cc1	60.5
c1ccc(C(c2ccccc2)[C@H]2CO2)cc1	33.5
C=C[C@H](Oc1ccccc1)c1ccccc1	28.6
OC/C=C/c1cccc(-c2ccccc2)c1	17.6
O/C=C\c1cccc(Cc2ccccc2)c1	15.1
Cc1ccc([C@H](C=O)c2ccccc2)cc1	10.4
Cc1ccc(/C=C/c2cccc(O)c2)cc1	10.3
O=C(CCc1ccccc1)c1ccccc1	4.1
Cc1cccc(C(=O)Cc2ccccc2)c1	2.4
CCC(=O)c1cccc(-c2ccccc2)c1	0.0

C7H16NO2P (±0.5 kcal/mol):

isomer	ΔH relative to the lowest isomer listed (kcal/mol)
CP(C)CN(CO)C1COC1	67.0
CO[C@]1(P(C)C)CCOCN1	47.2
CP(C)N(C(=O)O)C(C)(C)C	0.0